Calculated positions (Å), relaxed molecules. Atoms in the order of the SMILES, hydrogens last

C=C(C)CN(C)N=O

Bonds of each atom but hydrogen, with their lengths:
C1: C2 1.333, H9 1.082, H10 1.082
C2: C1 1.333, C3 1.497, C4 1.505
C3: C2 1.497, H11 1.092, H12 1.086, H13 1.091
C4: C2 1.505, N5 1.450, H14 1.090, H15 1.090
N5: C4 1.450, C6 1.447, N7 1.323
C6: N5 1.447, H16 1.091, H17 1.085, H18 1.088
N7: N5 1.323, O8 1.226
O8: N7 1.226

Double bonds: C1=C2, N7=O8

Angles: C1–C2–C3 123°, C1–C2–C4 121°, C3–C2–C4 116°, C2–C4–N5 112°, C4–N5–C6 122°, C4–N5–N7 117°, C6–N5–N7 121°, N5–N7–O8 114°

atom x y z
C1 -2.063 -0.078 0.998
C2 -1.193 0.068 -0.002
C3 -1.109 1.302 -0.846
C4 -0.233 -1.038 -0.349
N5 1.149 -0.603 -0.289
C6 1.770 -0.166 0.943
N7 1.806 -0.531 -1.435
O8 2.950 -0.101 -1.333
H9 -2.090 -0.983 1.590
H10 -2.775 0.699 1.243
H11 -0.121 1.760 -0.769
H12 -1.854 2.034 -0.547
H13 -1.259 1.058 -1.899
H14 -0.387 -1.372 -1.375
H15 -0.376 -1.886 0.321
H16 2.061 0.883 0.869
H17 1.053 -0.299 1.746
H18 2.670 -0.748 1.130

C=C[C@H](N/C=C/c1ccc([N+](=O)[O-])cc1)C(F)F

Bonds of each atom but hydrogen, with their lengths:
C1: C2 1.330, H19 1.079, H20 1.081
C2: C1 1.330, C3 1.503, H21 1.082
C3: C2 1.503, N4 1.439, C16 1.524, H22 1.093
N4: C3 1.439, C5 1.374, H23 1.005
C5: N4 1.374, C6 1.347, H24 1.083
C6: C5 1.347, C7 1.459, H25 1.082
C7: C6 1.459, C8 1.401, C15 1.404
C8: C7 1.401, C9 1.387, H26 1.083
C9: C8 1.387, C10 1.385, H27 1.078
C10: C9 1.385, N11 1.462, C14 1.388
N11: C10 1.462, O12 1.223, O13 1.224
O12: N11 1.223
O13: N11 1.224
C14: C10 1.388, C15 1.383, H28 1.078
C15: C7 1.404, C14 1.383, H29 1.081
C16: C3 1.524, F17 1.358, F18 1.358, H30 1.088
F17: C16 1.358
F18: C16 1.358

Double bonds: C1=C2, C5=C6, N11=O12
Aromatic bonds: C7:C8, C7:C15, C8:C9, C9:C10, C10:C14, C14:C15

Angles: C1–C2–C3 125°, C2–C3–N4 112°, C2–C3–C16 111°, N4–C3–C16 110°, C3–N4–C5 122°, N4–C5–C6 127°, C5–C6–C7 125°, C6–C7–C8 118°, C6–C7–C15 124°, C8–C7–C15 118°, C7–C8–C9 122°, C8–C9–C10 118°, C9–C10–N11 119°, C9–C10–C14 122°, N11–C10–C14 119°, C10–N11–O12 118°, C10–N11–O13 118°, O12–N11–O13 125°, C10–C14–C15 119°, C7–C15–C14 121°, C3–C16–F17 110°, C3–C16–F18 110°, F17–C16–F18 107°

atom x y z
C1 0.421 1.373 4.754
C2 1.111 1.914 3.754
C3 1.100 1.409 2.338
N4 0.604 0.061 2.248
C5 0.173 -0.487 1.064
C6 -0.084 0.164 -0.087
C7 -0.615 -0.463 -1.293
C8 -0.937 0.354 -2.385
C9 -1.440 -0.171 -3.566
C10 -1.625 -1.541 -3.654
N11 -2.152 -2.111 -4.893
O12 -2.386 -1.346 -5.818
O13 -2.330 -3.321 -4.931
C14 -1.317 -2.388 -2.598
C15 -0.815 -1.846 -1.429
C16 2.491 1.505 1.722
F17 2.887 2.803 1.683
F18 3.382 0.830 2.493
H19 0.468 1.797 5.745
H20 -0.213 0.510 4.607
H21 1.724 2.789 3.927
H22 0.453 2.057 1.742
H23 1.001 -0.580 2.913
H24 -0.003 -1.553 1.137
H25 0.085 1.230 -0.156
H26 -0.792 1.424 -2.304
H27 -1.688 0.457 -4.406
H28 -1.470 -3.450 -2.706
H29 -0.568 -2.516 -0.618
H30 2.536 1.096 0.715